Reaction thermochemistry (computed, gas phase, 298.15 K, ±0.9 kcal/mol):

{"reaction": "CC(C)c1cccc(NC(=O)CS(C)(=O)=O)c1 + ClCl (chlorine) -> CC(C)c1cccc(NC(=O)CS(C)(=O)=O)c1Cl + Cl (hydrogen chloride)", "type": "chlorination of the aromatic ring", "reaction_enthalpy_kcal_per_mol": -28.4}
{"reaction": "CC(C)c1cccc(NC(=O)CS(C)(=O)=O)c1 + ClCl (chlorine) -> CC(C)c1cc(Cl)cc(NC(=O)CS(C)(=O)=O)c1 + Cl (hydrogen chloride)", "type": "chlorination of the aromatic ring", "reaction_enthalpy_kcal_per_mol": -29.2}
{"reaction": "CCC(=O)Nc1cccc(-c2ccccc2)c1 + O (water) -> CCC(=O)O (propionic acid) + Nc1cccc(-c2ccccc2)c1", "type": "hydrolysis of the C(=O)-N bond", "reaction_enthalpy_kcal_per_mol": 1.4}
{"reaction": "CCC(=O)Nc1cccc(-c2ccccc2)c1 + ClCl (chlorine) -> CC(Cl)C(=O)Nc1cccc(-c2ccccc2)c1 + Cl (hydrogen chloride)", "type": "chlorination of a saturated carbon", "reaction_enthalpy_kcal_per_mol": -30.1}
{"reaction": "CCC(=O)Nc1cccc(Br)c1 + ClCl (chlorine) -> CCC(=O)Nc1cc(Cl)cc(Br)c1 + Cl (hydrogen chloride)", "type": "chlorination of the aromatic ring", "reaction_enthalpy_kcal_per_mol": -28.6}
{"reaction": "CCC(=O)Nc1cccc(Br)c1 + Cl (hydrogen chloride) -> CCC(=O)Nc1cccc(Cl)c1 + Br (hydrogen bromide)", "type": "exchange of bromine for chlorine", "reaction_enthalpy_kcal_per_mol": 1.1}